Effects of one substituent (calculated, isolated molecules, 298.15 K)

Deprotonation enthalpy (±3 kJ/mol):

substituent: molecule, product, deprotonation enthalpy (kJ/mol)
- carbamoyl: NC(=O)CC(=O)Cc1ccc(Cl)cc1, NC(=O)CC(=O)[CH-]c1ccc(Cl)cc1, 1389.6
- hydroxy: O=C(CO)Cc1ccc(Cl)cc1, O=C([CH-]c1ccc(Cl)cc1)CO, 1408.1
- acetoxy: CC(=O)OCC(=O)Cc1ccc(Cl)cc1, CC(=O)OCC(=O)[CH-]c1ccc(Cl)cc1, 1421.5
- dimethylphosphino: CP(C)CC(=O)Cc1ccc(Cl)cc1, CP(C)CC(=O)[CH-]c1ccc(Cl)cc1, 1427.3
- trimethylsilyl: C[Si](C)(C)CC(=O)Cc1ccc(Cl)cc1, C[Si](C)(C)CC(=O)[CH-]c1ccc(Cl)cc1, 1437.1

Loss of hydrogen from the alcohol (±4 kJ/mol):

substituent: molecule, product, reaction enthalpy (kJ/mol)
- 2-thienyl: CC(=O)CC(=O)CC(O)c1cccs1, CC(=O)CC(=O)CC(=O)c1cccs1 + [H][H], 51.5
- 4-fluorophenyl: CC(=O)CC(=O)CC(O)c1ccc(F)cc1, CC(=O)CC(=O)CC(=O)c1ccc(F)cc1 + [H][H], 61.0
- phenyl: CC(=O)CC(=O)CC(O)c1ccccc1, CC(=O)CC(=O)CC(=O)c1ccccc1 + [H][H], 64.0
- fluoromethyl: CC(=O)CC(=O)CC(O)CF, CC(=O)CC(=O)CC(=O)CF + [H][H], 77.4
- trifluoromethyl: CC(=O)CC(=O)CC(O)C(F)(F)F, CC(=O)CC(=O)CC(=O)C(F)(F)F + [H][H], 105.0

Proton affinity (±1.7 kJ/mol):

substituent: molecule, product, proton affinity (kJ/mol)
- hydroxy: OCNCO, OC[NH2+]CO, 887.8
- H: CNCO, C[NH2+]CO, 911.7
- methoxycarbonyl: COC(=O)CNCO, COC(=O)C[NH2+]CO, 921.6
- carbamoyl: NC(=O)CNCO, NC(=O)C[NH2+]CO, 924.0
- amino: NCNCO, NC[NH2+]CO, 929.3